Computed electron affinities of radicals (gas phase, 298.15 K, ±0.6 kcal/mol)

radical: anion, electron affinity (kcal/mol)
- [CH2]C(=O)Oc1cccc2cc(C#N)[nH]c12: [CH2-]C(=O)Oc1cccc2cc(C#N)[nH]c12, 65.2
- CC(=O)Oc1cccc2c1[N]C(C#N)=C2: CC(=O)Oc1cccc2cc(C#N)[n-]c12, 80.4